# Geometry (calculated, isolated molecules, Å, at the energy minimum)

12
C2H5BBrNO2
H -0.2872 1.3857 1.3114
N -1.1545 0.6798 -0.6849
H 1.4735 -1.2628 2.3994
Br 1.4818 1.5575 -1.4030
O 0.2569 0.7516 1.7923
C 0.0026 0.3409 -1.4615
B 0.3685 -0.3913 1.0752
H -2.0018 0.4432 -1.1867
C -0.3504 -0.5278 -0.3158
H -0.7453 -1.4948 -0.6061
H -0.1209 -0.0331 -2.4659
O 1.0769 -1.4489 1.5456

Structure: OB(O)[C@H]1N[C@H]1Br

12
C2H5BBrNO2
H -1.5248 1.6499 -0.4563
H 0.8000 1.3643 -0.6208
H -1.2145 -1.4616 -0.4982
B 0.6204 -0.9463 -0.5444
Br -0.1913 2.5620 1.8474
O -0.3543 -1.8899 -0.5905
N -1.2600 0.7301 -0.1251
O 1.9218 -1.2711 -0.7469
H 2.0350 -2.2069 -0.9264
C -0.4541 0.8386 1.0593
H -0.6048 0.0938 1.8256
C 0.2266 0.5371 -0.2239

Structure: OB(O)[C@H]1N[C@@H]1Br

29
C10H14N2O3
N 0.0776 0.7306 4.4160
C -0.7092 -1.1147 -2.1308
O 1.0747 1.3762 3.6640
H -1.9154 0.3224 1.4245
H 0.9235 -0.5206 2.1780
H -0.4883 -1.5728 2.1168
C 1.5890 1.6487 0.0820
C -0.4236 0.0899 -0.0795
O -1.4694 -1.9758 -2.8314
C -0.1564 -0.5549 2.3198
H 1.3959 2.0380 4.2801
H 1.7660 1.3613 1.1167
H -0.9492 -1.3938 -4.7559
O 0.9491 2.9214 0.1559
C 0.7537 0.6320 -0.6402
H -1.7452 -2.9791 -4.5462
H -0.5577 1.4337 1.5790
C 1.0953 0.2354 -1.9186
H 0.6875 3.1640 -0.7350
C -0.4780 -0.1949 3.7345
C -0.8325 0.4107 1.3293
C -1.0102 -2.2907 -4.1438
H 2.5591 1.7356 -0.4149
H -1.2608 -0.7145 4.2721
H -0.0284 -2.7569 -4.1073
C -1.1591 -0.7925 -0.8414
H -2.0719 -1.2391 -0.4722
N 0.3892 -0.6273 -2.6707
H 1.9945 0.6276 -2.3804

Structure: COc1cc(CC/C=N\O)c(CO)cn1

43
C12H20BrN7O2S
C -0.6456 0.2618 1.9303
H -0.7067 -2.0701 3.5844
N 1.1550 -0.0062 -1.0338
H -4.7361 -0.1659 -3.6783
H 0.4948 -3.0081 2.6905
N -0.9864 0.8387 0.6331
C -0.0022 1.8131 0.1952
H 0.2048 2.5933 0.9339
C 0.7030 -0.4564 1.8315
H 3.0246 -1.9898 -2.9613
N -1.3269 1.9925 -3.5312
H 1.3973 2.1540 2.6661
H 0.7605 -2.6385 4.3910
C -2.1975 0.3156 -2.5231
S -3.2703 -0.8896 -1.9128
H -0.5936 1.0249 2.7207
H -0.3358 2.3069 -0.7121
C 1.3115 1.0737 -0.0419
C -0.1076 -0.4877 -1.4270
N -2.4993 1.3142 -3.3233
H 2.6793 -0.1333 1.0895
C 2.2745 -0.7633 -1.4377
H -5.5760 -0.9107 -2.2943
H 2.9923 2.1813 1.9216
H 1.6291 -2.6904 -2.1182
H 1.1079 -0.3841 3.8262
H 1.3791 -1.4107 -3.3040
O 3.3665 -0.5567 -0.9687
H 2.6440 1.0219 3.1920
N -0.3539 1.4652 -2.8955
H -4.9974 0.7721 -2.1923
C 1.8092 0.4813 1.2980
O -0.4985 -1.6073 -1.2501
H 0.5826 -1.2732 1.1161
Br 2.5435 2.4210 -0.7652
C 0.3679 -2.2440 3.4563
N 1.1349 -1.0653 3.0787
C -4.7973 -0.2150 -2.5963
C 2.0520 -1.7777 -2.5308
N -0.8717 0.3901 -2.2301
C 2.2228 1.5294 2.3259
H -1.4225 -0.4509 2.2033
H -1.9121 1.2439 0.6438

Structure: CN[C@H]1CNC[C@](Br)(N(C(C)=O)C(=O)n2nnnc2SC)[C@H]1C

43
C12H20BrN7O2S
H 0.1854 1.2190 -2.5183
H -0.5150 1.3785 5.7685
C 0.4274 0.9967 3.1213
C 2.4497 -1.5723 0.3043
H -0.8282 2.6838 -1.0628
H 0.6174 2.2918 -0.1658
C 0.4970 -0.3836 1.0430
N -2.3394 0.7066 -2.2847
H -3.5852 -0.6304 -3.3212
H -1.5293 -0.6680 -0.8825
H -1.0388 2.7650 4.7878
C -0.0235 0.7437 -1.5569
S -1.2098 0.6955 3.5675
C -1.2419 1.7305 5.0440
C -3.6050 -0.0037 -2.4319
H 1.4744 -0.4654 -3.3794
H 2.9893 -3.1416 1.5922
N 0.2486 -1.9357 -2.4456
C -0.9433 -1.2126 -2.8530
H -4.4042 0.7226 -2.5618
C 1.2679 -0.0710 -1.3118
H 1.3919 -2.4738 1.9825
H -2.2490 1.6302 5.4410
H -0.9353 1.5488 0.2734
H -2.4768 1.4504 -1.6148
Br 2.7830 1.2059 -1.5156
C -1.2553 -0.1496 -1.8073
C -0.3078 1.8719 -0.5579
N 2.3264 0.9497 1.9920
N 2.4517 1.6935 3.0168
H 0.4043 -2.7449 -3.0277
H -3.8463 -0.6393 -1.5703
C 1.4078 -1.0699 -2.4648
H -1.7706 -1.9166 -2.9262
N 1.0414 0.4750 2.0171
H -0.8268 -0.7127 -3.8269
O -0.6294 -0.7689 1.1742
H 2.8674 -1.5772 2.3979
H 2.3182 -1.6453 -2.3611
O 3.3419 -1.7835 -0.4781
N 1.3757 -0.7200 -0.0086
C 2.4032 -2.2314 1.6612
N 1.2911 1.7583 3.7504

Structure: CN[C@H]1CNC[C@](Br)(N(C(C)=O)C(=O)n2nnnc2SC)[C@@H]1C